# Computed bonds broken and formed (gas phase, 298.15 K, bond dissociation enthalpies in kJ/mol, from a machine-learned potential, ±2 kJ/mol)

CNc1cc(F)ns1 + chloromethane (CCl) → fluoromethane (CF) + CNc1cc(Cl)ns1
Broken: F-C in CNc1cc(F)ns1 525.4, C-Cl in chloromethane (CCl) 349.7
Formed: F-C in fluoromethane (CF) 461.5, C-Cl in CNc1cc(Cl)ns1 394.0
ΔH = 875.1 - 855.5 = 19.6 kJ/mol